Conformers, calculated (gas phase, atoms numbered as in the SMILES, hydrogens last, ±0.4 kJ/mol):

**CCO[C@@H]1NC[C@@H]([Si](C)(C)C)[C@H]1OC(F)(F)F**

conformer: shape, ΔE (kJ/mol)
1: C1-C2-O3-C4 179°; C2-O3-C4-N5 -66°; C6-C7-Si8-C9 174°; C7-C12-O13-C14 -152°; C12-O13-C14-F15 -176°, 0.0
2: C1-C2-O3-C4 -79°; C2-O3-C4-N5 -65°; C6-C7-Si8-C9 50°; C7-C12-O13-C14 -153°; C12-O13-C14-F15 -177°, 4.1
3: C1-C2-O3-C4 106°; C2-O3-C4-N5 -60°; C6-C7-Si8-C9 176°; C7-C12-O13-C14 -152°; C12-O13-C14-F15 64°, 5.7
4: C1-C2-O3-C4 -179°; C2-O3-C4-N5 -161°; C6-C7-Si8-C9 179°; C7-C12-O13-C14 -149°; C12-O13-C14-F15 63°, 6.0

**CCO[C@@H]1NC[C@@]2(C(=O)O)NCSC[C@@H]2[C@@H]1OC(F)(F)F**

1: C1-C2-O3-C4 -85°; C2-O3-C4-N5 -70°; C6-C7-C8-O9 -179°; C7-C8-O10-H31 179°; C15-C16-O17-C18 153°; O3 on C4 equatorial; C8 on C7 axial; N11 on C7 equatorial; C14 on C15 equatorial; O17 on C16 axial; C6 on C7 equatorial; C8 on C7 axial; C16 on C15 equatorial, 0.0
2: C1-C2-O3-C4 -85°; C2-O3-C4-N5 -91°; C6-C7-C8-O9 156°; C7-C8-O10-H31 -14°; C15-C16-O17-C18 120°; O3 on C4 equatorial; C8 on C7 axial; N11 on C7 equatorial; C14 on C15 equatorial; O17 on C16 axial; C6 on C7 equatorial; C8 on C7 axial; C16 on C15 equatorial; hydrogen bond O10-H···N5 1.78 Å, 12.4
3: C1-C2-O3-C4 169°; C2-O3-C4-N5 37°; C6-C7-C8-O9 -154°; C7-C8-O10-H31 174°; C15-C16-O17-C18 118°; O3 on C4 equatorial; C8 on C7 axial; N11 on C7 equatorial; C14 on C15 equatorial; O17 on C16 axial; C6 on C7 equatorial; C8 on C7 axial; C16 on C15 equatorial, 15.7
4: C1-C2-O3-C4 -178°; C2-O3-C4-N5 -154°; C6-C7-C8-O9 -155°; C7-C8-O10-H31 175°; C15-C16-O17-C18 155°; O3 on C4 equatorial; C8 on C7 axial; N11 on C7 equatorial; C14 on C15 equatorial; O17 on C16 axial; C6 on C7 equatorial; C8 on C7 axial; C16 on C15 equatorial, 17.5
5: C1-C2-O3-C4 -174°; C2-O3-C4-N5 -141°; C6-C7-C8-O9 39°; C7-C8-O10-H31 -179°; C15-C16-O17-C18 129°, 21.1